Bond dissociation enthalpy by substituent (computed, isolated molecules, 298.15 K, from a machine-learned potential, ±3 kJ/mol):

{"substituent": "amino", "molecule": "C=CN1CCC(N)CC1=O", "product": "C=CN1CC[C](N)CC1=O + [H]", "bond_dissociation_enthalpy_kj_per_mol": 383.1}
{"substituent": "mercapto", "molecule": "C=CN1CCC(S)CC1=O", "product": "C=CN1CC[C](S)CC1=O + [H]", "bond_dissociation_enthalpy_kj_per_mol": 390.2}
{"substituent": "cyclopropyl", "molecule": "C=CN1CCC(C2CC2)CC1=O", "product": "C=CN1CC[C](C2CC2)CC1=O + [H]", "bond_dissociation_enthalpy_kj_per_mol": 403.8}
{"substituent": "chloro", "molecule": "C=CN1CCC(Cl)CC1=O", "product": "C=CN1CC[C](Cl)CC1=O + [H]", "bond_dissociation_enthalpy_kj_per_mol": 405.9}
{"substituent": "tert-butyl", "molecule": "C=CN1CCC(C(C)(C)C)CC1=O", "product": "C=CN1CC[C](C(C)(C)C)CC1=O + [H]", "bond_dissociation_enthalpy_kj_per_mol": 406.9}
{"substituent": "bromo", "molecule": "C=CN1CCC(Br)CC1=O", "product": "C=CN1CC[C](Br)CC1=O + [H]", "bond_dissociation_enthalpy_kj_per_mol": 409.3}
{"substituent": "benzyl", "molecule": "C=CN1CCC(Cc2ccccc2)CC1=O", "product": "C=CN1CC[C](Cc2ccccc2)CC1=O + [H]", "bond_dissociation_enthalpy_kj_per_mol": 410.1}
{"substituent": "hydroxymethyl", "molecule": "C=CN1CCC(CO)CC1=O", "product": "C=CN1CC[C](CO)CC1=O + [H]", "bond_dissociation_enthalpy_kj_per_mol": 411.5}

{"substituent": "4-fluorophenyl", "molecule": "CC(C)CC(CC=O)c1ccc(F)cc1", "product": "CC(C)C[C](CC=O)c1ccc(F)cc1 + [H]", "bond_dissociation_enthalpy_kj_per_mol": 370.6}
{"substituent": "amino", "molecule": "CC(C)CC(N)CC=O", "product": "CC(C)C[C](N)CC=O + [H]", "bond_dissociation_enthalpy_kj_per_mol": 377.6}
{"substituent": "nitro", "molecule": "CC(C)CC(CC=O)[N+](=O)[O-]", "product": "CC(C)C[C](CC=O)[N+](=O)[O-] + [H]", "bond_dissociation_enthalpy_kj_per_mol": 388.7}
{"substituent": "benzyl", "molecule": "CC(C)CC(CC=O)Cc1ccccc1", "product": "CC(C)C[C](CC=O)Cc1ccccc1 + [H]", "bond_dissociation_enthalpy_kj_per_mol": 403.6}
{"substituent": "methyl", "molecule": "CC(C)CC(C)CC=O", "product": "C[C](CC=O)CC(C)C + [H]", "bond_dissociation_enthalpy_kj_per_mol": 403.8}
{"substituent": "H", "molecule": "CC(C)CCCC=O", "product": "CC(C)C[CH]CC=O + [H]", "bond_dissociation_enthalpy_kj_per_mol": 413.6}

{"substituent": "ethyl", "molecule": "CCc1cc2cccc(NC(C)=O)c2[nH]1", "product": "CCc1cc2[c]ccc(NC(C)=O)c2[nH]1 + [H]", "bond_dissociation_enthalpy_kj_per_mol": 475.2}
{"substituent": "methoxy", "molecule": "COc1cc2cccc(NC(C)=O)c2[nH]1", "product": "COc1cc2[c]ccc(NC(C)=O)c2[nH]1 + [H]", "bond_dissociation_enthalpy_kj_per_mol": 475.5}
{"substituent": "methylthio", "molecule": "CSc1cc2cccc(NC(C)=O)c2[nH]1", "product": "CSc1cc2[c]ccc(NC(C)=O)c2[nH]1 + [H]", "bond_dissociation_enthalpy_kj_per_mol": 476.1}
{"substituent": "acetyl", "molecule": "CC(=O)Nc1cccc2cc(C(C)=O)[nH]c12", "product": "CC(=O)Nc1cc[c]c2cc(C(C)=O)[nH]c12 + [H]", "bond_dissociation_enthalpy_kj_per_mol": 476.5}
{"substituent": "fluoro", "molecule": "CC(=O)Nc1cccc2cc(F)[nH]c12", "product": "CC(=O)Nc1cc[c]c2cc(F)[nH]c12 + [H]", "bond_dissociation_enthalpy_kj_per_mol": 476.7}
{"substituent": "chloro", "molecule": "CC(=O)Nc1cccc2cc(Cl)[nH]c12", "product": "CC(=O)Nc1cc[c]c2cc(Cl)[nH]c12 + [H]", "bond_dissociation_enthalpy_kj_per_mol": 476.9}
{"substituent": "carboxy", "molecule": "CC(=O)Nc1cccc2cc(C(=O)O)[nH]c12", "product": "CC(=O)Nc1cc[c]c2cc(C(=O)O)[nH]c12 + [H]", "bond_dissociation_enthalpy_kj_per_mol": 477.0}
{"substituent": "trifluoromethyl", "molecule": "CC(=O)Nc1cccc2cc(C(F)(F)F)[nH]c12", "product": "CC(=O)Nc1cc[c]c2cc(C(F)(F)F)[nH]c12 + [H]", "bond_dissociation_enthalpy_kj_per_mol": 477.3}